**Molecules in contact (computed, gas phase, best geometry found, against the relaxed molecules far apart, from a machine-learned potential, ±0.4 kJ/mol)**

pair	interaction energy (kJ/mol)
CC (ethane) with c1ccc2ccccc2c1 (naphthalene)	-10.3
CC(=O)NCS with COC=O (methyl formate)	-32.7
[Cl-] (chloride) with CSSC (dimethyl disulfide)	-59.7